Geometry and vibrations (calculated, isolated molecules, Å, at the energy minimum)

CC(=O)[C@H]1CC[C@H]([C@@H]2CO2)C1=O, C9H12O3

24
CC(=O)[C@H]1CC[C@H]([C@@H]2CO2)C1=O
C -0.80 -0.95 -0.22
C -0.89 1.32 0.60
O 0.15 2.93 -1.50
H 2.78 1.28 -1.52
H 2.62 2.99 -2.04
H 1.27 1.09 0.84
C -0.54 -2.40 0.05
H -1.51 1.76 -0.17
O 1.36 -0.71 -1.31
C 0.52 1.15 0.04
H -2.43 -0.18 1.02
C 0.96 2.21 -0.96
H -0.91 1.98 1.47
H -0.10 -2.95 -0.77
O 0.06 -2.70 1.32
H -1.45 -0.87 -1.09
C -1.28 -3.15 1.06
C 0.50 -0.24 -0.61
H -1.39 -4.22 0.96
H -0.90 -0.45 1.86
C -1.35 -0.11 0.93
H 2.96 2.57 -0.34
C 2.43 2.28 -1.25
H -2.04 -2.65 1.65

Harmonic vibrations (cm^-1): 27, 60, 77, 128, 138, 155, 197, 241, 269, 343, 373, 438, 489, 550, 569, 596, 599, 726, 736, 801, 874, 892, 902, 934, 969, 974, 993, 1016, 1030, 1080, 1107, 1142, 1160, 1162, 1170, 1181, 1195, 1213, 1262, 1284, 1289, 1318, 1321, 1362, 1380, 1398, 1439, 1476, 1486, 1504, 1516, 1536, 1771, 1795, 3021, 3037, 3042, 3056, 3069, 3114, 3115, 3117, 3128, 3153, 3166, 3210
Zero-point energy: 124.2 kcal/mol
Entropy at 298.15 K (vibrations below 60 cm^-1 counted as 60): 448.0 J/(mol K)
Rotational constants (GHz): 2.112, 0.571, 0.496

CC(=O)[C@H]1CC[C@@H](CCO)C1=O, C9H14O3

26
CC(=O)[C@H]1CC[C@@H](CCO)C1=O
H -0.97 1.68 -0.86
H -1.31 -0.56 3.75
C -1.19 0.59 1.97
O 3.27 -0.74 -0.73
H 3.28 0.18 -2.51
H 0.32 -0.42 3.10
H 2.24 -1.24 -2.46
C 0.08 -0.68 0.27
O 1.01 -1.19 0.86
H 2.63 -1.07 -0.09
H -2.61 -0.88 -0.79
C 1.35 0.53 -1.63
H -1.56 0.77 -2.25
C -0.61 0.13 3.28
H 1.11 1.03 -2.57
O -1.53 1.74 1.78
C 0.08 -0.17 -1.16
C -1.31 -0.47 0.88
H -2.97 0.65 0.02
C -1.18 0.68 -1.24
C -2.17 -0.01 -0.30
H -0.07 -1.07 -1.78
H -1.62 -1.40 1.35
C 2.56 -0.36 -1.89
H -0.43 0.97 3.93
H 1.63 1.31 -0.92

Harmonic vibrations (cm^-1): 37, 51, 66, 141, 152, 155, 192, 225, 261, 297, 339, 362, 461, 480, 521, 555, 584, 616, 627, 670, 762, 804, 877, 894, 900, 950, 973, 986, 1026, 1044, 1073, 1093, 1107, 1136, 1167, 1170, 1197, 1204, 1218, 1260, 1268, 1293, 1328, 1342, 1351, 1367, 1383, 1399, 1402, 1470, 1476, 1480, 1484, 1487, 1508, 1520, 1761, 1783, 2978, 2988, 3029, 3045, 3056, 3061, 3080, 3082, 3090, 3117, 3118, 3131, 3168, 3725
Zero-point energy: 139.2 kcal/mol
Entropy at 298.15 K (vibrations below 60 cm^-1 counted as 60): 457.5 J/(mol K)
Rotational constants (GHz): 1.493, 0.644, 0.528

CC(=O)[C@H]1CC[C@@H](CN)C1=O, C8H13NO2

24
CC(=O)[C@H]1CC[C@@H](CN)C1=O
H 0.04 0.52 -2.17
C 1.34 -0.69 -0.95
C -0.32 0.91 3.04
H 0.11 1.85 3.37
H 0.74 2.05 0.88
H -0.46 0.25 3.89
H 2.75 0.14 0.51
O -1.63 0.91 0.15
O 1.22 -0.75 2.28
C 0.61 0.27 2.05
H -1.27 -1.88 -0.87
C -0.05 -0.20 -1.35
H -2.88 -1.36 -2.66
N -2.23 -0.65 -2.35
H -1.27 1.13 2.55
C -0.49 0.61 -0.14
H -2.71 -0.09 -1.65
H 1.95 -0.94 -1.81
H 2.27 1.25 -0.79
H -0.59 -1.91 -2.49
C 1.92 0.46 -0.12
H 1.25 -1.58 -0.32
C -1.05 -1.26 -1.75
C 0.75 0.97 0.70

Harmonic vibrations (cm^-1): 42, 68, 112, 154, 158, 174, 223, 271, 310, 320, 355, 407, 464, 527, 558, 606, 630, 668, 767, 814, 877, 889, 938, 959, 964, 978, 1039, 1042, 1081, 1097, 1122, 1158, 1174, 1190, 1201, 1213, 1241, 1284, 1320, 1331, 1346, 1352, 1373, 1398, 1435, 1476, 1486, 1487, 1507, 1517, 1657, 1763, 1785, 2974, 3015, 3043, 3055, 3060, 3070, 3080, 3117, 3117, 3131, 3166, 3506, 3594
Zero-point energy: 129.0 kcal/mol
Entropy at 298.15 K (vibrations below 60 cm^-1 counted as 60): 435.5 J/(mol K)
Rotational constants (GHz): 1.790, 0.814, 0.669